Calculated geometry (isolated molecules, Å, at the energy minimum)

CC(C)c1cc(C(=O)O)on1, C7H9NO3

Rotational constants (GHz): 2.657, 0.587, 0.536

20
CC(C)c1cc(C(=O)O)on1
H -3.1305 1.9229 3.5774
O -1.6430 0.1832 3.5200
H 2.4192 -0.7322 -0.0936
C 0.4526 -1.6928 -1.7940
H 0.1260 -0.8555 1.4116
C -1.2441 0.8319 1.2927
H 0.7353 0.3451 -2.4088
H -0.5726 -1.7599 -2.1540
C -0.0869 0.3515 -0.4921
N -0.8279 1.3880 -0.8061
H 2.9644 -0.5610 -1.7609
H 0.5394 -2.3060 -0.8959
C -0.3152 -0.0506 0.8533
C -1.8905 0.9334 2.6123
C 0.8429 -0.2465 -1.4989
C 2.2868 -0.1561 -1.0105
O -1.5701 1.7030 0.3253
H 2.5713 0.8750 -0.8083
O -2.7699 1.9404 2.6816
H 1.1129 -2.1137 -2.5509

CC(C)(C)c1ncc2nc3c(cc2n1)SCCC3, C14H17N3S

Rotational constants (GHz): 1.114, 0.185, 0.165

35
CC(C)(C)c1ncc2nc3c(cc2n1)SCCC3
H -3.3992 -1.7331 2.3947
H 4.3979 3.9006 -2.2410
H -3.0743 -1.7393 -1.8995
C -1.6416 -1.2170 0.4167
H -2.3383 -3.7132 1.2091
C 0.7758 -0.1039 0.8156
N -1.2335 -0.3668 -0.4954
H -4.0280 -0.3724 1.4527
C -3.8688 -1.4515 1.4541
C 0.2265 -1.0364 1.7247
H 0.7934 -1.3107 2.6074
H 4.3692 1.1333 1.0596
H -4.8421 -1.9393 1.3881
H -4.6447 -1.9474 -1.1087
C -0.0113 0.2046 -0.3024
H -3.8236 -0.3788 -1.0762
C 0.5005 1.1350 -1.2235
C 1.7362 1.6963 -0.9904
S 2.3344 2.8210 -2.1992
C 2.4681 1.3112 0.1801
C -3.6738 -1.4560 -1.0361
C 4.6009 2.4003 -0.6845
C 3.8151 1.8955 0.5151
C -2.8163 -3.3937 0.2854
H -3.7897 -3.8791 0.2067
H 4.8253 1.5809 -1.3692
H 5.5507 2.8135 -0.3425
H -0.0878 1.3962 -2.0932
H 3.5522 4.2861 -0.7400
N -0.9484 -1.5820 1.5432
H -2.2039 -3.7218 -0.5555
H 3.6585 2.7243 1.2123
C 3.8247 3.4772 -1.4180
N 1.9958 0.4398 1.0453
C -2.9999 -1.8734 0.2645